## Enthalpies of isomers (calculated, isolated molecules, 298.15 K)

### C5H7NO3 (±1.7 kJ/mol)

isomer: ΔH relative to the lowest isomer listed (kJ/mol)
- COC(=O)OCCC#N: 0
- N#CCOCCC(=O)O: 21
- CC(=O)OCOCC#N: 40
- N=C(CC=O)OCC=O: 95
- C#CCNC(=O)OCO: 116
- C#CCOC(=O)NCO: 130

### C6H8FN (±0.8 kJ/mol)

- N/C=C/C=C/C=C\F: 0
- N/C=C/C=C/C=C/F: 3
- N/C=C/C=C\C=C/F: 4
- N/C=C/C=C\C=C\F: 6

### C10H17N5OS2 (±1.2 kJ/mol)

- CN(CCc1cn[nH]n1)[C@H]1SC[C@@H]2NOC[C@@H]2S1: 0
- CN(CCc1cn[nH]n1)[C@H]1SC[C@H]2NOC[C@H]2S1: 3
- CN(CCc1cn[nH]n1)[C@H]1SC[C@@H]2NOC[C@H]2S1: 5
- CN(CCc1cn[nH]n1)[C@H]1SC[C@H]2NOC[C@@H]2S1: 13

### C10H17N5O3 (±1.2 kJ/mol)

- CC[C@H](/C=N/c1nnno1)O[C@@H]1CN[C@@H](OC)C1: 0
- CC[C@H](/C=N\c1nnno1)O[C@H]1CN[C@H](OC)C1: 4
- CC[C@H](/C=N/c1nnno1)O[C@H]1CN[C@@H](OC)C1: 4
- CC[C@H](/C=N/c1nnno1)O[C@@H]1CN[C@H](OC)C1: 5

### C13H10N2O2S (±1.2 kJ/mol)

- C#Cc1cc(/C=N/O[C@H](O)c2ccccc2)ns1: 0
- C#Cc1cc(/C=N\O[C@H](O)c2ccccc2)ns1: 1

### C5H6F3NO3 (±2 kJ/mol)

- NC(=O)C[C@H](C=O)OC(F)(F)F: 0
- CC(=O)OC[C@H](N=O)C(F)(F)F: 223
- O=CC[C@H](C[N+](=O)[O-])C(F)(F)F: 290